Reaction thermochemistry, calculated (isolated molecules, 298.15 K, from a machine-learned potential, ±4 kJ/mol)

| reaction | type | reaction enthalpy (kJ/mol) | Gibbs energy of reaction (kJ/mol) |
| --- | --- | --- | --- |
| CC(C)c1c[nH]c2cc(C(N)=O)ccc12 + chlorine (ClCl) ⇌ CC(C)c1c(Cl)[nH]c2cc(C(N)=O)ccc12 + hydrogen chloride (Cl) | chlorination of the aromatic ring | -118 | -117 |
| CC(C)c1c[nH]c2cc(C(N)=O)ccc12 + nitric acid (O[N+](=O)[O-]) ⇌ CC(C)c1c[nH]c2c([N+](=O)[O-])c(C(N)=O)ccc12 + water (O) | nitration of the aromatic ring with nitric acid | -113 | -105 |
| CC(C)c1c[nH]c2cc(C(N)=O)ccc12 + chlorine (ClCl) ⇌ CC(C)(Cl)c1c[nH]c2cc(C(N)=O)ccc12 + hydrogen chloride (Cl) | chlorination of a saturated carbon | -137 | -132 |
| CC(C)c1c[nH]c2cc(C(N)=O)ccc12 + methane (C) ⇌ ethane (CC) + CCc1c[nH]c2cc(C(N)=O)ccc12 | exchange of groups with methane | 15 | 11 |